# Calculated tautomeric equilibria (isolated molecules, 298.15 K, from a machine-learned potential, ±0.4 kcal/mol)

tautomer A: tautomer B | ΔH (A to B) (kcal/mol) | ΔG (A to B) (kcal/mol)
COC=C(O)OOC: COCC(=O)OOC | -19.8 | -19.3